Computed enthalpies of isomers (gas phase, 298.15 K)

**C8H11N3O3 (±3 kJ/mol)**

isomer: relative enthalpy (kJ/mol)
CC(=O)NC[C@@H](C#N)C(=O)NCC=O: 0.0
COC(=O)[C@@H]1CCC[C@H]1C(=O)N=[N+]=[N-]: 139.9
O=C(Oc1c[nH]nn1)[C@@H]1CCCOC1: 154.8
CCc1ncncc1C(=O)OCNO: 165.3
CC(C)(C)c1cc([N+](=O)[O-])nc(O)n1: 244.6

**C14H26O2 (±1.1 kJ/mol)**

CO[C@@H]1C[C@@H](OCC(C)C)CC[C@H]2CC[C@H]21: 0.0
CO[C@@H]1C[C@@H](OCC(C)C)CC[C@@H]2CC[C@@H]21: 3.3
CO[C@@H]1C[C@@H](OCC(C)C)CC[C@H]2CC[C@@H]21: 7.7
CO[C@@H]1C[C@H](OCC(C)C)CC[C@@H]2CC[C@H]21: 9.9